**Proton affinities, computed (gas phase, 298.15 K, ±2 kJ/mol)**

CSC1CCC1C(C)(C)C:

ion formed	atom	proton affinity (kJ/mol)
C[SH+]C1CCC1C(C)(C)C	S	866.9

COC(=O)COC(F)(F)F:

ion formed	atom	proton affinity (kJ/mol)
COC(=[OH+])COC(F)(F)F	O	803.6
C[OH+]C(=O)COC(F)(F)F	O	721.4

CS(=O)(=O)C1COC(C#N)C1:

ion formed	atom	proton affinity (kJ/mol)
CS(=O)(=[OH+])C1COC(C#N)C1	O	813.8
CS(=O)(=O)C1COC(C#[NH+])C1	N	811.0
CS(=O)(=O)C1C[OH+]C(C#N)C1	O	786.3

O=Cc1cccc(C=CC[N+](=O)[O-])c1:

ion formed	atom	proton affinity (kJ/mol)
O=[N+]([O-])CC=Cc1cccc(C=[OH+])c1	O	831.4

C=CC(CC(C)=O)OCC=CCc1ccccc1:

ion formed	atom	proton affinity (kJ/mol)
C=CC(CC(C)=O)[OH+]CC=CCc1ccccc1	O	904.9
C=CC(CC(C)=[OH+])OCC=CCc1ccccc1	O	903.2

O=C(O)C1COC(F)C1:

ion formed	atom	proton affinity (kJ/mol)
OC(=[OH+])C1COC(F)C1	O	824.3
O=C(O)C1C[OH+]C(F)C1	O	766.2
O=C([OH2+])C1COC(F)C1	O	747.6

COC(=O)c1c(N)cccc1N(C)C:

ion formed	atom	proton affinity (kJ/mol)
COC(=O)c1c(N)cccc1[NH+](C)C	N	1007.8
COC(=O)c1c([NH3+])cccc1N(C)C	N	937.9